# Enthalpies of isomers (calculated, gas phase, 298.15 K)

## C7H9NO2 (±0.2 kcal/mol)

isomer: relative enthalpy (kcal/mol)
CC#C[C@@H]1N[C@@H]1CC(=O)O: 0.7
CC#C[C@@H]1N[C@H]1CC(=O)O: 0.0

## C10H13N5O4 (±0.3 kcal/mol)

C[C@@H]1[C@H](C)[C@@H]1/C=N\OC(=O)Nc1ncc([N+](=O)[O-])[nH]1: 2.2
C[C@@H]1[C@H](C)[C@@H]1/C=N/OC(=O)Nc1ncc([N+](=O)[O-])[nH]1: 2.2
C[C@@H]1C(/C=N/OC(=O)Nc2ncc([N+](=O)[O-])[nH]2)[C@H]1C: 0.7
C[C@@H]1C(/C=N\OC(=O)Nc2ncc([N+](=O)[O-])[nH]2)[C@H]1C: 0.0

## C4H6BrNO2 (±0.4 kcal/mol)

CCC(=O)O/N=C\Br: 46.0
O=C(CBr)/N=C/CO: 26.0
O=C(CCO)/N=C\Br: 23.2
O=CCNC(=O)CBr: 9.2
O=CCC(=O)NCBr: 8.2
NC(=O)CC(=O)CBr: 0.0

## C12H11NOS (±0.7 kcal/mol)

ONc1cccc(Sc2ccccc2)c1: 50.9
CC(=O)c1csc(Cc2ccccc2)n1: 9.5
CC(=O)c1nc(Cc2ccccc2)cs1: 9.5
Oc1ccc(CSc2ccccc2)cn1: 8.9
CC(=O)Nc1ccc(-c2ccccc2)s1: 4.0
CC(=O)Nc1cscc1-c1ccccc1: 1.9
NC(=O)c1ccc(Cc2ccccc2)s1: 0.8
NC(=O)c1cscc1Cc1ccccc1: 0.0

## C10H19BrFNO (±0.2 kcal/mol)

CO[C@@]1(C)CC[C@](N)(F)CC[C@@]1(C)Br: 2.3
CO[C@@]1(C)CC[C@@](N)(F)CC[C@@]1(C)Br: 1.7
CO[C@@]1(C)CC[C@](N)(F)CC[C@]1(C)Br: 0.2
CO[C@@]1(C)CC[C@@](N)(F)CC[C@]1(C)Br: 0.0

## C9H13ClF6N2 (±0.3 kcal/mol)

C[C@@H]1[C@@H](C(F)(F)F)CC[C@@](Cl)(NN)[C@@H]1C(F)(F)F: 3.6
C[C@@H]1[C@H](C(F)(F)F)CC[C@@](Cl)(NN)[C@@H]1C(F)(F)F: 1.3
C[C@@H]1[C@H](C(F)(F)F)CC[C@@](Cl)(NN)[C@H]1C(F)(F)F: 0.1
C[C@@H]1[C@H](C(F)(F)F)CC[C@](Cl)(NN)[C@@H]1C(F)(F)F: 0.0